## Conformers, computed (isolated molecules, atoms numbered as in the SMILES, hydrogens last, machine-learned potential, ±0.1 kcal/mol)

### C[S@](=O)[C@@H]1C=C1CCO

conformer: shape | energy above the lowest (kcal/mol)
- 1: C1-S2-C4-C5 157°; C5-C6-C7-C8 -120°; C6-C7-C8-O9 62°; C7-C8-O9-H19 -76°; hydrogen bond O9-H···O3 1.84 Å | 0.00
- 2: C1-S2-C4-C5 -114°; C5-C6-C7-C8 -146°; C6-C7-C8-O9 -67°; C7-C8-O9-H19 94°; hydrogen bond O9-H···O3 1.82 Å | 0.85
- 3: C1-S2-C4-C5 -117°; C5-C6-C7-C8 -160°; C6-C7-C8-O9 63°; C7-C8-O9-H19 -99°; hydrogen bond O9-H···O3 1.85 Å | 1.60
- 4: C1-S2-C4-C5 -106°; C5-C6-C7-C8 -131°; C6-C7-C8-O9 -179°; C7-C8-O9-H19 174° | 6.44

### CO[C@H](CCO)C(=O)NCOC(C)=O

- 1: C1-O2-C3-C4 -160°; O2-C3-C4-C5 170°; C3-C4-C5-O6 -65°; C4-C5-O6-H23 158°; O2-C3-C7-O8 -159° | 0.00
- 2: C1-O2-C3-C4 -158°; O2-C3-C4-C5 174°; C3-C4-C5-O6 78°; C4-C5-O6-H23 -73°; O2-C3-C7-O8 -160°; hydrogen bond O6-H···O8 1.96 Å | 0.50
- 3: C1-O2-C3-C4 -172°; O2-C3-C4-C5 -61°; C3-C4-C5-O6 71°; C4-C5-O6-H23 -51°; O2-C3-C7-O8 19°; hydrogen bond O6-H···O2 2.03 Å | 1.55
- 4: C1-O2-C3-C4 59°; O2-C3-C4-C5 63°; C3-C4-C5-O6 -66°; C4-C5-O6-H23 57°; O2-C3-C7-O8 150°; hydrogen bond O6-H···O2 2.14 Å | 2.93
- 5: C1-O2-C3-C4 -173°; O2-C3-C4-C5 -58°; C3-C4-C5-O6 72°; C4-C5-O6-H23 -53°; O2-C3-C7-O8 22°; hydrogen bond O6-H···O2 2.03 Å | 4.32

### O=C(/C=C/F)COc1ccccc1

- 1: O1-C2-C3-C4 -2°; O1-C2-C6-O7 158°; C2-C6-O7-C8 -71°; C6-O7-C8-C9 1° | 0.00
- 2: O1-C2-C3-C4 174°; O1-C2-C6-O7 147°; C2-C6-O7-C8 -70°; C6-O7-C8-C9 0° | 0.33
- 3: O1-C2-C3-C4 0°; O1-C2-C6-O7 179°; C2-C6-O7-C8 179°; C6-O7-C8-C9 180° | 0.65
- 4: O1-C2-C3-C4 -174°; O1-C2-C6-O7 -138°; C2-C6-O7-C8 -178°; C6-O7-C8-C9 2° | 1.65
- 5: O1-C2-C3-C4 3°; O1-C2-C6-O7 1°; C2-C6-O7-C8 -77°; C6-O7-C8-C9 3° | 2.08